A relaxed molecule: calculated positions (Å); atoms in the order of the SMILES, hydrogens last

C[S@](=O)/C=C/C(=O)OCc1ccc(C#N)cc1

atom x y z
C1 -1.539 -2.752 -3.995
S2 -0.525 -3.821 -2.962
O3 -1.412 -4.420 -1.944
C4 0.365 -2.502 -2.183
C5 0.293 -2.355 -0.862
C6 1.080 -1.295 -0.197
O7 1.830 -0.529 -0.752
O8 0.851 -1.298 1.127
C9 1.548 -0.281 1.875
C10 0.812 1.026 1.827
C11 -0.297 1.227 2.648
C12 -0.999 2.421 2.607
C13 -0.585 3.432 1.738
C14 -1.301 4.675 1.697
N15 -1.876 5.679 1.666
C16 0.524 3.241 0.912
C17 1.215 2.039 0.959
H18 -0.896 -2.168 -4.651
H19 -2.131 -2.109 -3.347
H20 -2.182 -3.403 -4.580
H21 1.003 -1.887 -2.805
H22 -0.340 -3.001 -0.268
H23 1.582 -0.671 2.888
H24 2.556 -0.178 1.482
H25 -0.613 0.443 3.323
H26 -1.857 2.581 3.243
H27 0.834 4.029 0.242
H28 2.064 1.875 0.310

Double bonds: S2=O3, C4=C5, C6=O7
Triple bond: C14#N15
Aromatic bonds: C10:C11, C10:C17, C11:C12, C12:C13, C13:C16, C16:C17